A relaxed molecule, calculated positions (Å). Atoms in the order of the SMILES, hydrogens last

**FC(F)(F)OC=C=CBr**

Positions:
F1 0.379 1.750 0.542
C2 0.153 0.854 1.496
F3 0.483 1.380 2.658
F4 -1.150 0.588 1.504
O5 0.903 -0.266 1.340
C6 0.767 -0.988 0.167
C7 -0.044 -0.727 -0.824
C8 -0.822 -0.488 -1.837
Br9 -0.281 0.605 -3.282
H10 1.438 -1.832 0.176
H11 -1.824 -0.872 -1.940

Angles: F1–C2–F3 109°, F1–C2–F4 108°, F1–C2–O5 112°, F3–C2–F4 109°, F3–C2–O5 107°, F4–C2–O5 112°, C2–O5–C6 118°, O5–C6–C7 127°, C6–C7–C8 178°, C7–C8–Br9 122°